Reaction enthalpies from bond strengths, calculated (gas phase, 298.15 K, bond dissociation enthalpies in kcal/mol, from a machine-learned potential, ±0.5 kcal/mol)

COc1cnnc(F)c1 + CCl -> C + Fc1cc(OCCl)cnn1
Broken: H-C in COc1cnnc(F)c1 99.3, C-Cl in CCl 83.6
Formed: H-C in C 104.7, C-Cl in Fc1cc(OCCl)cnn1 82.4
ΔH = 182.9 - 187.1 = -4.2 kcal/mol